# Calculated tautomeric equilibria (isolated molecules, 298.15 K, machine-learned potential, ±3 kJ/mol)

{"tautomer_a": "NC(=O)c1cc(-c2ccccc2)ccn1", "tautomer_b": "N=C(O)c1cc(-c2ccccc2)ccn1", "delta_h_a_to_b_kj_per_mol": 48, "delta_g_a_to_b_kj_per_mol": 51}